Proton affinities (calculated, isolated molecules, 298.15 K, ±0.5 kcal/mol)

**C#CNc1cccnc1**

ion formed: atom | proton affinity (kcal/mol)
C#CNc1ccc[nH+]c1: N | 225.2
C#C[NH2+]c1cccnc1: N | 189.2

**C#CNc1cnn(C(F)(F)F)n1**

C#CNc1cnn(C(F)(F)F)[nH+]1: N | 197.8
C#CNc1c[nH+]n(C(F)(F)F)n1: N | 193.8
C#C[NH2+]c1cnn(C(F)(F)F)n1: N | 180.2

**C#CNc1n[nH]c(F)n1**

C#CNc1n[nH]c(F)[nH+]1: N | 206.7
C#C[NH2+]c1n[nH]c(F)n1: N | 186.3

**C#CNc1noc(Cl)n1**

C#CNc1nc(Cl)o[nH+]1: N | 200.4
C#CNc1noc(Cl)[nH+]1: N | 197.0
C#C[NH2+]c1noc(Cl)n1: N | 176.5

**C#COC(CC1CC1)C(c1cn[nH]n1)C(CO)OC**

C#COC(CC1CC1)C(c1cn[nH][nH+]1)C(CO)OC: N | 216.2
C#COC(CC1CC1)C(c1cn[nH]n1)C(C[OH2+])OC: O | 212.6
C#COC(CC1CC1)C(c1cn[nH]n1)C(CO)[OH+]C: O | 208.9
C#COC(CC1CC1)C(c1c[nH+][nH]n1)C(CO)OC: N | 207.1

**C#COCC1CCC1**

C#C[OH+]CC1CCC1: O | 173.1

**C#COCc1cn[nH]n1**

C#COCc1cn[nH][nH+]1: N | 200.6
C#COCc1c[nH+][nH]n1: N | 197.8